Calculated reaction enthalpies from bond strengths (gas phase, 298.15 K, bond dissociation enthalpies in kJ/mol, machine-learned potential, ±2 kJ/mol):

NC=NOC(=O)CC(=O)O + CCl -> CC(=O)O + NC=NOC(=O)CCl: ΔH 5.1 kJ/mol
  broken: C-C in NC=NOC(=O)CC(=O)O 368.8, C-Cl in CCl 349.7
  formed: C-C in CC(=O)O 392.3, C-Cl in NC=NOC(=O)CCl 321.1